# Electron affinities of radicals, computed (isolated molecules, 298.15 K, ±0.4 kcal/mol)

radical	anion	electron affinity (kcal/mol)
[S]BCC1CC1	[S-]BCC1CC1	57.4